## Bonds broken and formed (computed, gas phase, 298.15 K, bond dissociation enthalpies in kJ/mol, ±2 kJ/mol)

CC=CCC(=O)O + Cl -> CC=C(Cl)CC(=O)O + [H][H]: ΔH 59.3 kJ/mol
  broken: C-H in CC=CCC(=O)O 460.3, Cl-H in Cl 431.1
  formed: C-Cl in CC=C(Cl)CC(=O)O 396.7, H-H in [H][H] 435.4

COC(=O)C(C)CN + C -> COC + CC(C=O)CN: ΔH 134.8 kJ/mol
  broken: O-C in COC(=O)C(C)CN 421.0, C-H in C 438.0
  formed: O-C in COC 349.5, C-H in CC(C=O)CN 374.7